**Computed proton affinities of COP(=O)(OC)OCC(=O)NCCl (isolated molecules, 298.15 K, ±2 kJ/mol)**

ion formed                  atom  proton affinity (kJ/mol)
COP(=O)(OC)OCC(=[OH+])NCCl  O     922
COP(=[OH+])(OC)OCC(=O)NCCl  O     921